**Reaction thermochemistry (calculated, isolated molecules, 298.15 K, ±3 kJ/mol)**

reaction: type | heat of reaction (kJ/mol)
- C=CC(C(C)C)S(C)=O + bromine (BrBr) -> CC(C)C(C(Br)CBr)S(C)=O: addition of bromine to the C=C bond | -102.3
- C=CC(C(C)C)S(C)=O + water (O) -> CC(C)C(C(C)O)S(C)=O: addition of water to the C=C bond | -44.8
- C=CC(C(C)C)S(C)=O + hydrogen ([H][H]) -> CCC(C(C)C)S(C)=O: hydrogenation of the C=C bond | -113.8
- C=CC(C(C)C)S(C)=O + chlorine (ClCl) -> C=CC(C(C)C)S(=O)CCl + hydrogen chloride (Cl): chlorination of a saturated carbon | -102.9
- C=CC(C(C)C)S(C)=O + chlorine (ClCl) -> C=CC(C(C)CCl)S(C)=O + hydrogen chloride (Cl): chlorination of a saturated carbon | -122.4
- C=CC(C(C)C)S(C)=O + methane (C) -> propene (C=CC) + CC(C)CS(C)=O: exchange of groups with methane | 16.0
- C=CC(C(C)C)S(C)=O + hydrogen bromide (Br) -> CC(C)C(C(C)Br)S(C)=O: addition of hydrogen bromide to the C=C bond | -63.1
- C=CC(C(C)C)S(C)=O + hydrogen bromide (Br) -> CC(C)C(CCBr)S(C)=O: addition of hydrogen bromide to the C=C bond | -66.2